# Computed geometry of CC(C)c1cccc(Br)c1, C9H11Br (gas phase, Å, at the energy minimum)

Rotational constants (GHz): 1.626, 0.501, 0.417

21
CC(C)c1cccc(Br)c1
H 2.26 -0.44 1.10
H 0.11 -1.48 2.08
C -0.77 0.22 -1.50
H 0.52 -3.01 1.29
C 0.01 -2.05 1.15
H -1.05 -2.25 0.99
H -1.95 1.57 -2.68
C -1.51 2.40 -0.76
C 0.61 -1.29 -0.02
H -2.04 3.33 -0.94
C -1.46 1.41 -1.74
Br -0.92 3.51 1.78
C -0.86 2.18 0.44
H 0.51 -1.90 -0.92
C 2.10 -1.04 0.21
H 0.31 0.86 1.65
H -0.74 -0.54 -2.26
H 2.55 -0.50 -0.63
C -0.13 0.00 -0.28
H 2.63 -1.98 0.33
C -0.18 1.00 0.70